## Tautomeric equilibria (computed, gas phase, 298.15 K, ±1.7 kJ/mol)

tautomer A,tautomer B,ΔH (A to B) (kJ/mol),ΔG (A to B) (kJ/mol),B at equilibrium (%)
OC(O)=CC1OCOO1,O=C(O)CC1OCOO1,-84.5,-86.8,>99
OC=C1OCOO1,O=CC1OCOO1,-32.7,-33.8,>99
C=C(O)CC1COOO1,CC(=O)CC1COOO1,-51.1,-55.9,>99
CC(O)=CC1COOO1,CC(=O)CC1COOO1,-38.1,-41.1,>99
C=C(O)NC1COOO1,CC(=O)NC1COOO1,-106.5,-110.3,>99
CC(O)=NC1COOO1,CC(=O)NC1COOO1,-46.5,-50.8,>99
C=C(O)OC1COOO1,CC(=O)OC1COOO1,-107.5,-109.8,>99
COC(O)=C1COOO1,COC(=O)C1COOO1,-112.2,-110.4,>99
OC(O)=CC1COOO1,O=C(O)CC1COOO1,-90.9,-92.4,>99
OC=C1COOO1,O=CC1COOO1,-33.7,-34.4,>99
[O-][N+](O)=C1COOO1,O=[N+]([O-])C1COOO1,-76.0,-73.6,>99
CC(O)=CC1CS1,CC(=O)CC1CS1,-39.2,-42.1,>99
C=C(O)CC1CS1,CC(=O)CC1CS1,-47.2,-53.7,>99
C=C(O)OC1CS1,CC(=O)OC1CS1,-103.4,-106.5,>99